A relaxed molecule, calculated positions (Å). Atoms in no particular order

atom,x (Å),y (Å),z (Å)
H1,-2.352,2.047,-2.047
H2,0.340,0.988,-3.412
H3,-0.707,-1.360,3.504
H4,1.393,0.097,1.650
C5,-0.193,-0.354,0.330
H6,-1.100,-3.407,2.243
O7,2.098,-2.830,1.274
H8,0.645,-3.311,3.898
H9,1.634,2.258,-0.326
C10,0.578,2.484,-0.481
H11,0.517,3.280,-1.227
O12,-1.175,-0.948,0.756
H13,1.453,0.024,-2.446
H14,0.175,2.875,0.454
Si15,-0.365,0.977,-1.049
C16,0.402,0.268,-2.595
H17,-0.114,-0.640,-2.910
Si18,-0.093,-2.543,2.876
H19,1.957,-0.615,0.136
C20,-2.178,1.316,-1.257
H21,-2.711,0.401,-1.513
C22,1.180,-0.675,0.901
H23,-2.609,1.702,-0.333
C24,1.226,-2.036,1.573

Bonds of each atom but hydrogen, with their lengths:
C5: O12 1.224, Si15 1.924, C22 1.521
O7: C24 1.217
C10: H9 1.091, H11 1.093, H14 1.091, Si15 1.866
O12: C5 1.224
Si15: C5 1.924, C10 1.866, C16 1.866, C20 1.856
C16: H2 1.091, H13 1.089, Si15 1.866, H17 1.091
Si18: H3 1.473, H6 1.470, H8 1.476, C24 1.922
C20: H1 1.090, Si15 1.856, H21 1.089, H23 1.090
C22: H4 1.097, C5 1.521, H19 1.092, C24 1.519
C24: O7 1.217, Si18 1.922, C22 1.519

Double bonds: C5=O12, O7=C24

SMILES: C[Si](C)(C)C(=O)CC(=O)[SiH3]

Atoms in the order of the SMILES: C20, Si15, C10, C16, C5, O12, C22, C24, O7, Si18